Bond lengths and angles, calculated (isolated molecules, atoms numbered as in the SMILES, hydrogens last)

**N#CC[C@H]1C[C@H]1[N+](=O)[O-]**

bond,length (Å)
N1#C2,1.156
C2-C3,1.464
C3-C4,1.512
C4-C5,1.495
C5-C6,1.497
C6-N7,1.466
N7=O8,1.221
N7-O9,1.224
C6-C4,1.509

angle,value (degrees)
N1-C2-C3,178.6
C2-C3-C4,110.0
C3-C4-C5,120.8
C3-C4-C6,122.2
C5-C4-C6,59.8
C4-C5-C6,60.6
C5-C6-N7,118.8
C5-C6-C4,59.6
N7-C6-C4,119.5
C6-N7-O8,116.2
C6-N7-O9,118.8
O8-N7-O9,125.1

**N#CC[C@H]1C[C@H]1c1ccc(N)cc1**

bond,length (Å)
N1#C2,1.156
C2-C3,1.465
C3-C4,1.510
C4-C5,1.501
C5-C6,1.504
C6-C7,1.491
C7:C8,1.393
C8:C9,1.390
C9:C10,1.395
C10-N11,1.396
C10:C12,1.397
C12:C13,1.386
C6-C4,1.511
C13:C7,1.397

angle,value (degrees)
N1-C2-C3,178.6
C2-C3-C4,111.7
C3-C4-C5,118.5
C3-C4-C6,119.8
C5-C4-C6,59.9
C4-C5-C6,60.4
C5-C6-C7,120.8
C5-C6-C4,59.7
C7-C6-C4,120.7
C6-C7-C8,122.0
C6-C7-C13,120.2
C8-C7-C13,117.8
C7-C8-C9,121.3
C8-C9-C10,120.5